A distorted molecule: computed positions (Å), relaxed positions (Å), forces (kJ/mol/Å, ±0.9) and work on the way back, half of force times distance (kJ/mol); atoms in the order of the SMILES, hydrogens last

CC#CC[C@H](N=O)[N+](=O)[O-]

atom x y z x0 y0 z0 Fx Fy Fz work
C1 2.184 -0.020 2.390 2.165 -0.015 2.390 -122.7 10.2 -57.6 1.2
C2 1.054 -0.299 1.493 1.047 -0.284 1.493 48.8 10.8 36.6 -0.1
C3 0.129 -0.528 0.764 0.125 -0.523 0.755 -65.9 3.3 -60.1 0.4
C4 -0.978 -0.732 -0.183 -0.967 -0.765 -0.181 65.0 -172.1 77.3 3.3
C5 -1.165 0.418 -1.084 -1.154 0.412 -1.122 77.7 -72.1 -204.7 4.5
N6 -2.225 0.113 -2.107 -2.271 0.131 -2.096 -313.6 3.3 240.8 8.6
O7 -3.329 0.063 -1.485 -3.323 0.048 -1.525 277.4 8.5 -196.5 4.7
N8 0.056 0.605 -1.928 0.056 0.626 -1.966 176.7 162.9 -152.0 4.6
O9 0.533 1.771 -2.045 0.494 1.763 -2.031 -115.2 -188.7 68.4 3.5
O10 0.489 -0.355 -2.568 0.496 -0.350 -2.546 -67.7 46.2 93.7 0.9
H11 2.856 0.645 1.883 2.887 0.644 1.912 47.6 21.4 0.2 0.7
H12 1.792 0.438 3.282 1.819 0.461 3.306 7.9 26.8 35.8 0.8
H13 2.645 -0.941 2.652 2.672 -0.941 2.655 61.2 -59.8 19.6 0.9
H14 -1.904 -0.878 0.362 -1.913 -0.897 0.344 -16.4 -6.1 -0.7 0.1
H15 -0.769 -1.653 -0.782 -0.774 -1.659 -0.774 -26.7 69.2 34.3 0.0
H16 -1.358 1.325 -0.606 -1.358 1.347 -0.611 -34.0 136.2 64.6 1.3

Sum of the work: 35.5 kJ/mol. Energy above the relaxed shape: 36.4 kJ/mol